Computed deprotonation enthalpies (isolated molecules, 298.15 K, ±0.5 kcal/mol):

**NCC(N)C(=O)NCCO**

ion formed: atom; deprotonation enthalpy (kcal/mol)
NCC(N)C(=O)[N-]CCO: N; 348.0
NCC(N)C(=O)NCC[O-]: O; 362.7
NC[C-](N)C(=O)NCCO: C; 366.0
[NH-]C(CN)C(=O)NCCO: N; 369.2
[NH-]CC(N)C(=O)NCCO: N; 380.2

**O=CC1CCCC(CO)C1**

O=C[C-]1CCCC(CO)C1: C; 351.5
O=CC1CCCC(C[O-])C1: O; 366.7

**CC(=O)OCC(=O)c1cccc(O)c1**

CC(=O)OCC(=O)c1cccc([O-])c1: O; 339.0
CC(=O)O[CH-]C(=O)c1cccc(O)c1: C; 350.7
[CH2-]C(=O)OCC(=O)c1cccc(O)c1: C; 356.7

**CC#CC=NOC(=O)Cc1ccco1**

CC#CC=NOC(=O)[CH-]c1ccco1: C; 347.4

**N#CC(O)(CCc1ccccc1)C(N)=O**

N#CC(O)(CCc1ccccc1)C([NH-])=O: N; 338.7
N#CC([O-])(CCc1ccccc1)C(N)=O: O; 339.8

**C#CCSc1conn1**

[C-]#CCSc1conn1: C; 362.5

**O=CC1CC=CC(=O)C1**

O=C[C-]1CC=CC(=O)C1: C; 353.0
O=CC1[CH-]C(=O)C=CC1: C; 357.0